Calculated proton affinities of N#CCO[N+](=O)[O-] (gas phase, 298.15 K, ±0.019 eV)

ion formed,atom,proton affinity (eV)
[NH+]#CCO[N+](=O)[O-],N,7.675